# Computed geometry (isolated molecules, Å, at the energy minimum)

36
C11H17N5O3
H 4.8585 1.2641 1.1517
N 1.0009 -0.1494 -1.2750
C -2.2896 0.4771 -0.0394
H -4.0696 1.5865 0.3322
C -1.2575 -2.3322 0.7401
H 1.8159 -0.6513 -0.9425
O 1.8045 2.8809 0.4074
O 1.6950 0.7332 1.1173
H -1.5913 -3.3250 -1.8584
H 0.8413 -0.3932 -2.2472
C -1.3960 -2.2545 -1.7932
C 3.0487 0.4314 1.0676
H -0.8661 -1.9605 -2.7009
O 3.3566 -0.7188 0.8883
N -2.4417 2.7848 0.6411
H -1.4732 -3.3998 0.7208
C -2.9865 1.6121 0.3292
H 1.4149 -2.5512 0.1774
C -0.5436 -1.9536 -0.5576
C 0.7198 -2.8178 -0.6187
H -2.3510 -1.7351 -1.7783
H -1.2604 4.7889 1.0501
N -0.5831 4.0494 1.0044
C -1.1048 2.8449 0.6340
H -0.6051 -2.1271 1.5884
H 0.4305 -3.8599 -0.4935
C -0.2808 1.7299 0.3441
N -0.1199 -0.5338 -0.5150
H 0.3499 4.2713 0.7091
H -2.1925 -1.8063 0.8969
C -0.8877 0.5179 -0.0673
H -2.8398 -0.3845 -0.3700
H 1.2315 -2.7334 -1.5761
C 1.1593 1.8678 0.5703
H 3.5277 2.3897 1.1634
N 3.8850 1.4576 1.2993
SMILES: CC(C)(C)N(N)c1ccnc(N)c1C(=O)OC(N)=O

24
C7H14O2S
H 0.3324 0.0396 -1.1435
H 0.6942 1.9335 1.5048
C -2.0977 1.2114 -1.2650
H 0.3601 2.5269 -0.7682
H -1.0878 3.3110 -0.1387
H 2.5501 -0.5871 1.4894
S -1.0991 -1.5801 -0.1233
H -1.7314 1.0493 0.8567
C -0.3921 2.4900 0.0313
C -1.1572 1.1695 -0.0651
H 0.9412 -2.4323 1.8383
O 0.7635 0.0812 0.8569
H -2.7978 2.0385 -1.1607
O 0.1939 2.7273 1.2927
C -0.1936 -0.0038 -0.1795
H -1.5352 1.3610 -2.1887
H 2.2522 -2.9323 0.7620
C 1.3767 -2.2846 0.8501
H 0.7981 -2.5618 -1.2148
H -0.0030 -3.6662 -0.0976
C 1.8331 -0.8442 0.7133
H -2.6688 0.2916 -1.3684
C 0.3589 -2.6471 -0.2189
H 2.3093 -0.6914 -0.2631
SMILES: C[C@H](CO)[C@H]1OCCCS1

24
C7H14O2S
O 1.0418 1.3662 0.2117
C 1.3685 -0.5674 -1.8806
H -1.8585 0.3932 2.7113
C 0.2597 0.7911 2.4621
C -1.1059 -0.9416 -1.9055
H -0.7923 -1.7469 -2.5680
H 1.5363 -0.3942 1.1912
C -0.0868 0.8958 -0.4868
C -1.0730 0.2462 1.9727
C 1.3460 0.6623 1.4080
H -1.0119 -0.8207 1.7532
H -0.2059 1.5816 -1.3278
C 0.0898 -0.5198 -1.0492
O -2.1962 -1.4555 -1.1685
H 0.5776 0.2418 3.3514
H 1.2957 0.1113 -2.7330
H 0.1446 1.8408 2.7334
H 0.1586 -1.2449 -0.2355
H -2.5021 -0.7408 -0.5975
H 1.5341 -1.5734 -2.2642
H -1.4184 -0.1017 -2.5399
H 2.2746 1.1025 1.7637
S -1.6119 1.1433 0.4944
H 2.2356 -0.2690 -1.2967
SMILES: C[C@H](CO)[C@@H]1OCCCS1

44
C13H27N2OP
H -0.9190 -1.5712 1.0264
H 1.4862 1.9923 0.3740
C 0.0684 2.5812 2.6567
H -2.1820 1.3682 0.3359
H -2.3947 1.4508 2.0905
P 1.0077 -2.9206 -0.5742
H 2.9083 -3.9632 -1.6731
H -1.6273 -3.0538 -2.1218
H -0.8191 3.8441 -0.4493
C 0.2243 3.6283 -0.2206
C -1.5877 -1.0547 -2.5163
H -0.8731 -0.2833 -0.1769
H -2.1396 2.9227 1.1600
H 0.8669 -1.5444 -2.6142
C 2.7828 -3.1015 -1.0180
N -1.0265 -2.2776 -2.3323
C 0.4065 -2.4715 -2.2732
H 1.5816 0.1084 3.0735
C -0.0297 0.2627 1.7807
H 0.8035 3.8441 -1.1175
H -3.4077 -0.4061 -1.6421
H 1.5373 -2.0860 2.1271
C -3.0953 -1.0203 -2.4849
C -1.8514 1.8755 1.2434
H -0.6500 0.0048 2.6491
N 1.3989 0.0582 2.0821
H 2.9014 -1.2352 1.3723
C -0.3255 -0.7385 0.6427
H 1.1474 2.5421 2.8073
H 0.1296 1.5375 -0.6447
C -0.3425 1.7383 1.4493
H -3.5471 -2.0059 -2.3963
C 0.4253 2.1746 0.1931
H -0.2210 3.6234 2.5289
C 1.0490 -1.2522 0.1986
H 0.6997 -3.2740 -2.9533
H 3.3685 -3.2796 -0.1179
H 0.5501 4.3213 0.5543
H 1.5031 -0.5391 -0.4956
H -3.4479 -0.5403 -3.3942
H 3.1678 -2.2125 -1.5204
C 1.8205 -1.2182 1.5123
O -0.9256 -0.0428 -2.6833
H -0.4218 2.2138 3.5618
SMILES: CCC(C)(C)[C@H]1C[C@H]([P@](C)CNC(C)=O)CN1

44
C13H27N2OP
C -1.8480 -1.3619 2.9742
H -2.4986 -1.7313 3.7612
C 0.8434 -0.4801 -0.8535
H 0.5107 -0.8950 0.0960
H 4.3673 1.9060 0.1454
H -1.0792 1.5186 1.3125
H -1.9787 -0.2890 2.8570
N -0.8656 1.0073 -1.2881
H -0.8179 -1.5590 3.2707
H -3.0119 -1.3879 -1.2954
H -1.7979 -0.4645 0.5475
N -2.0648 -1.4355 0.5528
H -1.1906 1.9356 -1.5285
C 3.3671 2.0282 -0.2678
H 0.1688 0.3657 1.8168
H 0.2229 -2.9916 0.3114
H 3.2682 3.0661 -0.5836
H -0.4319 0.6362 -3.3392
H -0.4956 -4.4577 -0.3569
C 0.0332 -3.5404 -0.6105
H 1.9050 -0.6983 -0.9583
H 2.4852 2.2510 1.6746
P -0.9785 -2.5970 -1.8113
H 3.3022 1.4004 -1.1557
H 1.0850 3.6585 -0.8180
C -2.1520 -2.1340 1.7130
C 0.5512 1.0199 -0.8969
O -2.4425 -3.3204 1.7433
H 0.9842 -3.8040 -1.0730
C -2.3714 -2.0540 -0.7175
H -2.9441 -2.9568 -0.5043
H 1.1519 1.4547 -1.7121
C 0.5644 3.3147 0.0762
C 2.3199 1.6528 0.7744
C -0.0199 1.4032 1.5425
H 0.6997 -1.2890 -2.8589
H 0.2036 2.0184 2.4156
H -0.5034 3.4867 -0.0673
C -0.8739 0.1376 -2.4681
C 0.0230 -1.0467 -2.0384
H -1.8896 -0.1541 -2.7332
H 2.4666 0.6111 1.0715
C 0.8486 1.8390 0.3658
H 0.8839 3.9363 0.9141
SMILES: CCC(C)(C)[C@H]1C[C@@H]([P@@](C)CNC(C)=O)CN1